Relaxed molecules: calculated positions (Å); atoms in the order of the SMILES, hydrogens last

## NC(=O)/C=C\C=C/c1ccncc1

Double bonds: C2=O3, C4=C5, C6=C7
Aromatic bonds: C8:C9, C8:C13, C9:C10, C10:N11, N11:C12, C12:C13

atom x y z
N1 -2.966 2.740 -2.504
C2 -2.600 1.608 -1.841
O3 -3.355 0.655 -1.746
C4 -1.229 1.667 -1.272
C5 -0.624 0.687 -0.578
C6 -1.179 -0.612 -0.240
C7 -0.495 -1.527 0.467
C8 0.882 -1.340 0.979
C9 1.122 -0.814 2.247
C10 2.433 -0.666 2.682
N11 3.502 -1.001 1.956
C12 3.265 -1.510 0.745
C13 1.993 -1.697 0.217
H14 -3.882 2.774 -2.912
H15 -2.361 3.533 -2.580
H16 -0.679 2.585 -1.439
H17 0.383 0.883 -0.228
H18 -2.182 -0.828 -0.578
H19 -0.969 -2.477 0.688
H20 0.299 -0.519 2.882
H21 2.635 -0.253 3.662
H22 4.139 -1.778 0.164
H23 1.870 -2.110 -0.774

## N#CC[C@@H]1C[C@H]1/C=C/c1ccccc1

Double bond: C7=C8
Triple bond: N1#C2
Aromatic bonds: C9:C10, C9:C14, C10:C11, C11:C12, C12:C13, C13:C14

atom x y z
N1 -3.196 1.265 -3.979
C2 -2.041 1.326 -3.986
C3 -0.577 1.396 -3.964
C4 -0.029 1.221 -2.569
C5 1.341 0.635 -2.393
C6 0.132 -0.170 -2.009
C7 -0.214 -0.433 -0.595
C8 0.650 -0.372 0.424
C9 0.339 -0.595 1.840
C10 -0.969 -0.626 2.337
C11 -1.209 -0.854 3.684
C12 -0.149 -1.051 4.566
C13 1.155 -1.013 4.088
C14 1.393 -0.783 2.738
H15 -0.190 0.615 -4.618
H16 -0.271 2.353 -4.387
H17 -0.324 1.980 -1.858
H18 1.878 0.339 -3.283
H19 1.958 1.041 -1.606
H20 -0.144 -0.959 -2.700
H21 -1.251 -0.690 -0.411
H22 1.692 -0.161 0.208
H23 -1.803 -0.455 1.672
H24 -2.225 -0.870 4.051
H25 -0.340 -1.224 5.616
H26 1.986 -1.159 4.764
H27 2.410 -0.755 2.369

## O=C[C@@H]1CC[C@H](C=O)C1=O

Double bonds: O1=C2, C7=O8, C9=O10

atom x y z
O1 -0.610 1.210 2.784
C2 -0.018 1.614 1.816
C3 -0.315 1.147 0.411
C4 -1.298 -0.008 0.274
C5 -0.912 -0.680 -1.051
C6 0.608 -0.597 -1.086
C7 1.301 -1.768 -0.411
O8 0.718 -2.725 0.032
C9 0.953 0.663 -0.291
O10 2.046 1.165 -0.212
H11 0.797 2.350 1.905
H12 -0.643 2.027 -0.155
H13 -1.151 -0.699 1.104
H14 -2.335 0.317 0.299
H15 -1.260 -1.709 -1.105
H16 -1.328 -0.127 -1.893
H17 1.051 -0.501 -2.078
H18 2.397 -1.678 -0.341